**Computed conformers of Br[C@@H](CC1CCC1)c1ccco1 (isolated molecules, atoms numbered as in the SMILES, hydrogens last, machine-learned potential, ±0.4 kJ/mol)**

conformer  shape                                                    energy above the lowest (kJ/mol)
1          Br1-C2-C3-C4 -175°; C2-C3-C4-C5 66°; Br1-C2-C8-C9 106°   0.0
2          Br1-C2-C3-C4 -175°; C2-C3-C4-C5 -77°; Br1-C2-C8-C9 109°  0.1
3          Br1-C2-C3-C4 -64°; C2-C3-C4-C5 -63°; Br1-C2-C8-C9 104°   1.6
4          Br1-C2-C3-C4 -175°; C2-C3-C4-C5 75°; Br1-C2-C8-C9 104°   3.9
5          Br1-C2-C3-C4 -65°; C2-C3-C4-C5 -170°; Br1-C2-C8-C9 104°  5.6